Electron affinities of radicals, calculated (gas phase, 298.15 K, from a machine-learned potential, ±0.5 kcal/mol)

radical: anion | electron affinity (kcal/mol)
- [NH]c1cc(C(N)=O)[nH]n1: [NH-]c1cc(C(N)=O)[nH]n1 | 37.4
- [O]N=CCF: [O-]N=CCF | 44.2
- [CH2]C(=O)Oc1nccc(CC)n1: [CH2-]C(=O)Oc1nccc(CC)n1 | 51.2
- C=CS(=O)(=O)[CH]CP(C)C: C=CS(=O)(=O)[CH-]CP(C)C | 52.7
- [CH2]C(=O)c1cccc(C(=O)NC)c1: [CH2-]C(=O)c1cccc(C(=O)NC)c1 | 54.0
- NC(=O)C1=CC(N)=N[N]1: NC(=O)c1cc(N)n[n-]1 | 63.0
- O=C[C]1CC(C2CC2)OC1=O: O=C[C-]1CC(C2CC2)OC1=O | 66.3
- C#Cc1cc(O)nc(C([NH])=O)n1: C#Cc1cc(O)nc(C([NH-])=O)n1 | 70.5
- O=C[C](OC(F)F)n1ncnc1Cn1cncn1: O=C[C-](OC(F)F)n1ncnc1Cn1cncn1 | 71.5
- C[N]C(=O)c1cccc(C(C)=O)c1: C[N-]C(=O)c1cccc(C(C)=O)c1 | 71.9
- [C]#CCCC(Br)CC#C: [C-]#CCCC(Br)CC#C | 75.2
- [NH]C(=O)c1cc(N)n[nH]1: [NH-]C(=O)c1cc(N)n[nH]1 | 76.6
- [C]#CCC(Br)CCC#C: [C-]#CCC(Br)CCC#C | 77.3
- C=C(C)COB([O])O: C=C(C)COB([O-])O | 77.8
- [C]#Cc1cc(O)nc(C(N)=O)n1: [C-]#Cc1cc(O)nc(C(N)=O)n1 | 92.2
- C#Cc1cc([O])nc(C(N)=O)n1: C#Cc1cc([O-])nc(C(N)=O)n1 | 92.6